Tautomers, calculated (isolated molecules, 298.15 K, ±3 kJ/mol)

{"tautomer_a": "CN(C)c1cccc(NC(O)=CCN)c1", "tautomer_b": "CN(C)c1cccc(NC(=O)CCN)c1", "delta_h_a_to_b_kj_per_mol": -91.0, "delta_g_a_to_b_kj_per_mol": -91.6, "b_at_equilibrium": ">99"}
{"tautomer_a": "CN(C)c1cccc(N=C(O)CCN)c1", "tautomer_b": "CN(C)c1cccc(NC(=O)CCN)c1", "delta_h_a_to_b_kj_per_mol": -54.8, "delta_g_a_to_b_kj_per_mol": -55.5, "b_at_equilibrium": ">99"}
{"tautomer_a": "CN(C)c1cccc(N=C(O)CF)c1", "tautomer_b": "CN(C)c1cccc(NC(=O)CF)c1", "delta_h_a_to_b_kj_per_mol": -64.0, "delta_g_a_to_b_kj_per_mol": -62.6, "b_at_equilibrium": ">99"}
{"tautomer_a": "CN(C)c1cccc(NC(O)=CF)c1", "tautomer_b": "CN(C)c1cccc(NC(=O)CF)c1", "delta_h_a_to_b_kj_per_mol": -118.4, "delta_g_a_to_b_kj_per_mol": -118.1, "b_at_equilibrium": ">99"}
{"tautomer_a": "CN(C)c1cccc(NC(O)=CN)c1", "tautomer_b": "CN(C)c1cccc(NC(=O)CN)c1", "delta_h_a_to_b_kj_per_mol": -100.7, "delta_g_a_to_b_kj_per_mol": -99.0, "b_at_equilibrium": ">99"}
{"tautomer_a": "CN(C)c1cccc(NC(O)C=N)c1", "tautomer_b": "CN(C)c1cccc(NC(=O)CN)c1", "delta_h_a_to_b_kj_per_mol": -93.8, "delta_g_a_to_b_kj_per_mol": -94.3, "b_at_equilibrium": ">99"}
{"tautomer_a": "CN(C)c1cccc(N=C(O)CN)c1", "tautomer_b": "CN(C)c1cccc(NC(=O)CN)c1", "delta_h_a_to_b_kj_per_mol": -54.8, "delta_g_a_to_b_kj_per_mol": -53.0, "b_at_equilibrium": ">99"}
{"tautomer_a": "CN(C)c1cccc(NC(O)=CO)c1", "tautomer_b": "CN(C)c1cccc(NC(=O)CO)c1", "delta_h_a_to_b_kj_per_mol": -99.5, "delta_g_a_to_b_kj_per_mol": -99.6, "b_at_equilibrium": ">99"}
{"tautomer_a": "CN(C)c1cccc(NC(O)C=O)c1", "tautomer_b": "CN(C)c1cccc(NC(=O)CO)c1", "delta_h_a_to_b_kj_per_mol": -72.2, "delta_g_a_to_b_kj_per_mol": -73.2, "b_at_equilibrium": ">99"}
{"tautomer_a": "CN(C)c1cccc(N=C(O)CO)c1", "tautomer_b": "CN(C)c1cccc(NC(=O)CO)c1", "delta_h_a_to_b_kj_per_mol": -46.0, "delta_g_a_to_b_kj_per_mol": -47.5, "b_at_equilibrium": ">99"}
{"tautomer_a": "CN(C)c1cccc(N=C(O)C[N+](=O)[O-])c1", "tautomer_b": "CN(C)c1cccc(NC(=O)C[N+](=O)[O-])c1", "delta_h_a_to_b_kj_per_mol": -51.1, "delta_g_a_to_b_kj_per_mol": -50.8, "b_at_equilibrium": ">99"}
{"tautomer_a": "CN(C)c1cccc(NC(O)=C=[N+]([O-])O)c1", "tautomer_b": "CN(C)c1cccc(NC(=O)C[N+](=O)[O-])c1", "delta_h_a_to_b_kj_per_mol": -220.6, "delta_g_a_to_b_kj_per_mol": -220.5, "b_at_equilibrium": ">99"}
{"tautomer_a": "CN(C)c1cccc(N=C(O)C=[N+]([O-])O)c1", "tautomer_b": "CN(C)c1cccc(NC(=O)C[N+](=O)[O-])c1", "delta_h_a_to_b_kj_per_mol": -72.0, "delta_g_a_to_b_kj_per_mol": -75.8, "b_at_equilibrium": ">99"}
{"tautomer_a": "CN(C)c1cccc(NC(=O)C=[N+]([O-])O)c1", "tautomer_b": "CN(C)c1cccc(NC(=O)C[N+](=O)[O-])c1", "delta_h_a_to_b_kj_per_mol": -26.6, "delta_g_a_to_b_kj_per_mol": -29.8, "b_at_equilibrium": ">99"}
{"tautomer_a": "COC(O)=CC(=O)Nc1cccc(Br)c1", "tautomer_b": "COC(=O)CC(=O)Nc1cccc(Br)c1", "delta_h_a_to_b_kj_per_mol": -46.2, "delta_g_a_to_b_kj_per_mol": -48.9, "b_at_equilibrium": ">99"}
{"tautomer_a": "COC(=O)C=C(O)Nc1cccc(Br)c1", "tautomer_b": "COC(=O)CC(=O)Nc1cccc(Br)c1", "delta_h_a_to_b_kj_per_mol": -37.7, "delta_g_a_to_b_kj_per_mol": -40.7, "b_at_equilibrium": ">99"}
{"tautomer_a": "COC(O)=CC(O)=Nc1cccc(Br)c1", "tautomer_b": "COC(=O)CC(=O)Nc1cccc(Br)c1", "delta_h_a_to_b_kj_per_mol": -97.8, "delta_g_a_to_b_kj_per_mol": -100.5, "b_at_equilibrium": ">99"}
{"tautomer_a": "COC(=O)CC(O)=Nc1cccc(Br)c1", "tautomer_b": "COC(=O)CC(=O)Nc1cccc(Br)c1", "delta_h_a_to_b_kj_per_mol": -52.1, "delta_g_a_to_b_kj_per_mol": -53.1, "b_at_equilibrium": ">99"}
{"tautomer_a": "COC(O)=CC(=O)Nc1cccc(C(=O)O)c1", "tautomer_b": "COC(=O)CC(=O)Nc1cccc(C(=O)O)c1", "delta_h_a_to_b_kj_per_mol": -49.4, "delta_g_a_to_b_kj_per_mol": -53.7, "b_at_equilibrium": ">99"}
{"tautomer_a": "COC(O)=CC(O)=Nc1cccc(C(=O)O)c1", "tautomer_b": "COC(=O)CC(=O)Nc1cccc(C(=O)O)c1", "delta_h_a_to_b_kj_per_mol": -96.5, "delta_g_a_to_b_kj_per_mol": -99.6, "b_at_equilibrium": ">99"}
{"tautomer_a": "COC(=O)CC(O)=Nc1cccc(C(=O)O)c1", "tautomer_b": "COC(=O)CC(=O)Nc1cccc(C(=O)O)c1", "delta_h_a_to_b_kj_per_mol": -51.4, "delta_g_a_to_b_kj_per_mol": -53.2, "b_at_equilibrium": ">99"}
{"tautomer_a": "COC(=O)C=C(O)Nc1cccc(C(=O)O)c1", "tautomer_b": "COC(=O)CC(=O)Nc1cccc(C(=O)O)c1", "delta_h_a_to_b_kj_per_mol": -38.2, "delta_g_a_to_b_kj_per_mol": -40.9, "b_at_equilibrium": ">99"}
{"tautomer_a": "COC(=O)CC(O)=Nc1cccc(C(=O)OC)c1", "tautomer_b": "COC(=O)CC(=O)Nc1cccc(C(=O)OC)c1", "delta_h_a_to_b_kj_per_mol": -53.6, "delta_g_a_to_b_kj_per_mol": -54.0, "b_at_equilibrium": ">99"}
{"tautomer_a": "COC(=O)C=C(O)Nc1cccc(C(=O)OC)c1", "tautomer_b": "COC(=O)CC(=O)Nc1cccc(C(=O)OC)c1", "delta_h_a_to_b_kj_per_mol": -37.4, "delta_g_a_to_b_kj_per_mol": -40.5, "b_at_equilibrium": ">99"}
{"tautomer_a": "COC(=O)c1cccc(NC(=O)C=C(O)OC)c1", "tautomer_b": "COC(=O)CC(=O)Nc1cccc(C(=O)OC)c1", "delta_h_a_to_b_kj_per_mol": -45.0, "delta_g_a_to_b_kj_per_mol": -47.8, "b_at_equilibrium": ">99"}
{"tautomer_a": "COC(=O)c1cccc(N=C(O)C=C(O)OC)c1", "tautomer_b": "COC(=O)CC(=O)Nc1cccc(C(=O)OC)c1", "delta_h_a_to_b_kj_per_mol": -98.8, "delta_g_a_to_b_kj_per_mol": -101.3, "b_at_equilibrium": ">99"}